Computed conformers of C=C[C@@H](S/C=C/N(C)C)c1ccccc1 (isolated molecules, atoms numbered as in the SMILES, hydrogens last, ±0.1 kcal/mol)

conformer,shape,energy above the lowest (kcal/mol)
1,C1-C2-C3-S4 108°; C2-C3-S4-C5 172°; C3-S4-C5-C6 106°; C5-C6-N7-C8 -6°; C2-C3-C10-C11 122°,0.00
2,C1-C2-C3-S4 110°; C2-C3-S4-C5 170°; C3-S4-C5-C6 102°; C5-C6-N7-C8 -149°; C2-C3-C10-C11 125°,0.01
3,C1-C2-C3-S4 120°; C2-C3-S4-C5 68°; C3-S4-C5-C6 87°; C5-C6-N7-C8 -155°; C2-C3-C10-C11 -24°,0.41